Computed bond dissociation enthalpies (isolated molecules, 298.15 K, ±0.5 kcal/mol)

COc1cc(O)ccn1

bond: radicals formed | bond dissociation enthalpy (kcal/mol)
- C-O: methyl radical, [CH3] + [O]c1cc(O)ccn1 | 74.3
- C-O: methoxy radical, C[O] + Oc1c[c]ncc1 | 104.7
- C-O: COc1c[c]ccn1 + hydroxyl radical, [OH] | 113.0
- C-H: [CH2]Oc1cc(O)ccn1 + hydrogen atom, [H] | 98.5
- C-H: COc1[c]c(O)ccn1 + hydrogen atom, [H] | 115.5
- O-H: COc1cc([O])ccn1 + hydrogen atom, [H] | 95.3
- C-H: COc1cc(O)[c]cn1 + hydrogen atom, [H] | 115.5
- C-H: COc1cc(O)c[c]n1 + hydrogen atom, [H] | 108.2

COc1cc(S)ccn1

- C-O: methyl radical, [CH3] + [O]c1cc(S)ccn1 | 74.5
- C-O: methoxy radical, C[O] + Sc1c[c]ncc1 | 104.6
- C-S: COc1c[c]ccn1 + sulfanyl radical, [SH] | 88.2
- C-H: [CH2]Oc1cc(S)ccn1 + hydrogen atom, [H] | 98.5
- C-H: COc1[c]c(S)ccn1 + hydrogen atom, [H] | 114.8
- S-H: COc1cc([S])ccn1 + hydrogen atom, [H] | 84.4
- C-H: COc1cc(S)[c]cn1 + hydrogen atom, [H] | 114.9
- C-H: COc1cc(S)c[c]n1 + hydrogen atom, [H] | 108.0